Calculated positions (Å), relaxed molecules. Atoms in no particular order

atom x y z
C1 -3.06 -2.07 2.20
H2 3.21 -0.26 0.01
H3 -1.86 1.38 1.41
H4 0.94 -1.33 0.04
H5 -2.15 1.32 -0.32
H6 -3.91 -1.99 2.85
C7 1.87 2.45 -2.26
O8 -2.51 -0.90 1.78
C9 1.40 0.61 -0.79
C10 -2.39 -3.13 1.68
C11 3.63 1.40 -1.28
C12 2.79 0.51 -0.63
H13 -0.10 1.72 -1.87
H14 -2.61 -4.17 1.84
H15 -0.62 -3.11 0.28
H16 1.53 3.22 -2.94
C17 -1.34 -2.57 0.87
H18 4.70 1.33 -1.15
N19 3.19 2.37 -2.09
C20 -0.71 -0.10 0.40
H21 -0.65 2.04 0.30
C22 0.52 -0.34 -0.10
C23 -1.45 -1.22 0.97
C24 0.95 1.61 -1.65
C25 -1.37 1.24 0.45

Bonds of each atom but hydrogen, with their lengths:
C1: H6 1.07, O8 1.36, C10 1.36
C7: H16 1.08, N19 1.33, C24 1.39
O8: C1 1.36, C23 1.37
C9: C12 1.40, C22 1.47, C24 1.39
C10: C1 1.36, H14 1.07, C17 1.44
C11: C12 1.39, H18 1.08, N19 1.34
C12: H2 1.09, C9 1.40, C11 1.39
C17: C10 1.44, H15 1.08, C23 1.36
N19: C7 1.33, C11 1.34
C20: C22 1.35, C23 1.46, C25 1.49
C22: H4 1.08, C9 1.47, C20 1.35
C23: O8 1.37, C17 1.36, C20 1.46
C24: C7 1.39, C9 1.39, H13 1.08
C25: H3 1.09, H5 1.10, C20 1.49, H21 1.09

Double bond: C20=C22
Aromatic bonds: C1:O8, C1:C10, C7:N19, C7:C24, O8:C23, C9:C12, C9:C24, C10:C17, C11:C12, C11:N19, C17:C23

SMILES: C/C(=C\c1ccncc1)c1ccco1

Atoms in the order of the SMILES: C25, C20, C22, C9, C24, C7, N19, C11, C12, C23, C17, C10, C1, O8


atom x y z
C1 -3.65 0.71 -0.82
C2 -0.53 0.36 1.24
C3 2.71 1.31 0.11
C4 -3.05 -1.11 -2.52
H5 -3.18 -2.18 -2.75
H6 2.41 2.24 -0.37
H7 -4.30 0.87 0.02
H8 -1.50 0.64 -1.27
H9 -3.82 1.32 -1.70
H10 -3.56 -1.49 -0.43
H11 5.43 -0.51 0.98
C12 -1.78 0.14 0.83
C13 3.39 -1.08 1.34
O14 -2.75 -0.33 -3.39
C15 -3.23 -0.72 -1.11
C16 2.05 -0.74 1.20
O17 0.42 0.86 0.39
C18 4.39 -0.24 0.87
H19 1.28 -1.41 1.54
H20 -2.49 -0.17 1.58
C21 -2.24 0.31 -0.55
H22 3.65 -2.02 1.82
C23 1.72 0.46 0.59
H24 4.81 1.62 -0.13
H25 -0.21 0.23 2.27
C26 4.04 0.96 0.25

Bonds of each atom but hydrogen, with their lengths:
C1: H7 1.07, H9 1.08, C15 1.52, C21 1.49
C2: C12 1.33, O17 1.37, H25 1.09
C3: H6 1.09, C23 1.39, C26 1.38
C4: H5 1.10, O14 1.21, C15 1.47
C12: C2 1.33, H20 1.08, C21 1.46
C13: C16 1.39, C18 1.39, H22 1.09
O14: C4 1.21
C15: C1 1.52, C4 1.47, H10 1.08, C21 1.53
C16: C13 1.39, H19 1.08, C23 1.39
O17: C2 1.37, C23 1.37
C18: H11 1.08, C13 1.39, C26 1.40
C21: C1 1.49, H8 1.08, C12 1.46, C15 1.53
C23: C3 1.39, C16 1.39, O17 1.37
C26: C3 1.38, C18 1.40, H24 1.08

Double bonds: C2=C12, C4=O14
Aromatic bonds: C3:C23, C3:C26, C13:C16, C13:C18, C16:C23, C18:C26

SMILES: O=C[C@@H]1C[C@H]1/C=C\Oc1ccccc1

Atoms in the order of the SMILES: O14, C4, C15, C1, C21, C12, C2, O17, C23, C3, C26, C18, C13, C16


atom x y z
H1 -2.15 0.22 -1.20
H2 2.00 -0.40 -2.13
H3 -2.55 0.49 -3.62
C4 0.83 -0.59 2.71
C5 -0.38 0.51 0.94
C6 1.21 -1.22 0.42
C7 -1.55 0.29 -3.26
C8 1.49 -1.37 1.77
H9 1.40 -0.13 -4.52
C10 -1.32 0.15 -1.90
N11 -0.60 0.19 -4.19
H12 -1.11 1.25 0.63
H13 2.20 -2.11 2.09
C14 -0.78 1.24 3.30
C15 0.64 -0.06 -3.76
C16 -0.03 -0.11 -1.45
C17 -0.11 0.35 2.29
H18 1.70 -1.84 -0.31
H19 -0.21 2.15 3.52
C20 0.27 -0.27 -0.01
F21 -0.96 0.58 4.47
F22 -2.00 1.63 2.86
H23 1.04 -0.71 3.77
C24 0.97 -0.22 -2.42

Bonds of each atom but hydrogen, with their lengths:
C4: C8 1.39, C17 1.39, H23 1.09
C5: H12 1.08, C17 1.39, C20 1.39
C6: C8 1.39, H18 1.08, C20 1.40
C7: H3 1.08, C10 1.39, N11 1.33
C8: C4 1.39, C6 1.39, H13 1.07
C10: H1 1.09, C7 1.39, C16 1.39
N11: C7 1.33, C15 1.34
C14: C17 1.50, H19 1.10, F21 1.36, F22 1.35
C15: H9 1.08, N11 1.34, C24 1.39
C16: C10 1.39, C20 1.48, C24 1.40
C17: C4 1.39, C5 1.39, C14 1.50
C20: C5 1.39, C6 1.40, C16 1.48
F21: C14 1.36
F22: C14 1.35
C24: H2 1.09, C15 1.39, C16 1.40

Aromatic bonds: C4:C8, C4:C17, C5:C17, C5:C20, C6:C8, C6:C20, C7:C10, C7:N11, C10:C16, N11:C15, C15:C24, C16:C24

SMILES: FC(F)c1cccc(-c2ccncc2)c1

Atoms in the order of the SMILES: F21, C14, F22, C17, C4, C8, C6, C20, C16, C10, C7, N11, C15, C24, C5


atom x y z
C1 -0.78 -0.21 0.20
H2 -0.66 -0.80 -2.48
C3 4.10 -0.80 1.91
H4 2.65 1.91 0.76
H5 -2.84 -1.51 -1.07
C6 2.68 0.89 1.12
H7 5.15 -0.93 2.12
H8 -3.89 -0.11 -0.78
H9 -0.68 0.94 -2.84
C10 1.57 0.15 1.21
C11 -1.22 0.13 -2.36
C12 -0.98 0.27 1.61
H13 -3.19 0.85 -2.99
O14 3.95 0.52 1.44
H15 -0.49 -1.25 0.09
H16 -1.75 1.01 1.78
H17 0.25 1.71 0.47
H18 -1.89 1.36 -0.70
C19 0.24 0.69 0.83
H20 1.60 -0.86 1.58
H21 3.77 -1.52 1.16
C22 -1.66 0.31 -0.89
H23 3.52 -0.95 2.83
C24 -2.97 -0.44 -1.24
C25 -2.71 -0.09 -2.72
H26 -0.83 -0.43 2.42
H27 -2.95 -0.84 -3.48

Bonds of each atom but hydrogen, with their lengths:
C1: C12 1.50, H15 1.09, C19 1.50, C22 1.49
C3: H7 1.08, O14 1.41, H21 1.09, H23 1.10
C6: H4 1.08, C10 1.34, O14 1.36
C10: C6 1.34, C19 1.48, H20 1.08
C11: H2 1.09, H9 1.09, C22 1.54, C25 1.55
C12: C1 1.50, H16 1.08, C19 1.51, H26 1.08
O14: C3 1.41, C6 1.36
C19: C1 1.50, C10 1.48, C12 1.51, H17 1.08
C22: C1 1.49, C11 1.54, H18 1.09, C24 1.55
C24: H5 1.09, H8 1.08, C22 1.55, C25 1.54
C25: C11 1.55, H13 1.09, C24 1.54, H27 1.09

Double bond: C6=C10

SMILES: CO/C=C/[C@@H]1C[C@H]1C1CCC1

Atoms in the order of the SMILES: C3, O14, C6, C10, C19, C12, C1, C22, C11, C25, C24


atom x y z
S1 1.21 2.56 2.30
H2 2.60 4.44 2.07
H3 0.06 -3.80 -3.28
C4 -0.53 -0.48 0.16
H5 1.76 0.79 0.82
H6 0.92 -1.81 1.01
C7 -0.91 -3.44 -2.96
O8 -0.06 3.33 2.50
H9 -1.48 -4.29 -2.60
H10 -1.43 -3.03 -3.83
O11 -1.51 1.34 1.29
H12 -0.89 -0.45 2.78
C13 -1.53 -1.23 -1.90
C14 0.12 -2.59 -0.82
H15 0.71 2.00 0.03
H16 0.72 -3.49 -0.79
H17 3.18 3.08 1.07
H18 -2.22 -1.06 -2.72
C19 -0.77 -2.40 -1.88
C20 0.24 -1.64 0.19
H21 1.76 4.06 0.54
O22 -0.08 -0.02 2.49
C23 -0.35 0.57 1.24
C24 0.88 1.42 0.93
C25 2.30 3.65 1.39
H26 -2.01 0.62 -0.92
C27 -1.41 -0.28 -0.90
H28 -1.29 2.14 1.80

Bonds of each atom but hydrogen, with their lengths:
S1: O8 1.50, C24 1.81, C25 1.79
C4: C20 1.39, C23 1.52, C27 1.39
C7: H3 1.08, H9 1.08, H10 1.09, C19 1.51
O8: S1 1.50
O11: C23 1.39, H28 0.97
C13: H18 1.09, C19 1.40, C27 1.38
C14: H16 1.08, C19 1.40, C20 1.39
C19: C7 1.51, C13 1.40, C14 1.40
C20: C4 1.39, H6 1.08, C14 1.39
O22: H12 0.96, C23 1.41
C23: C4 1.52, O11 1.39, O22 1.41, C24 1.53
C24: S1 1.81, H5 1.09, H15 1.08, C23 1.53
C25: S1 1.79, H2 1.08, H17 1.10, H21 1.09
C27: C4 1.39, C13 1.38, H26 1.08

Double bond: S1=O8
Aromatic bonds: C4:C20, C4:C27, C13:C19, C13:C27, C14:C19, C14:C20

SMILES: Cc1ccc(C(O)(O)C[S@@](C)=O)cc1

Atoms in the order of the SMILES: C7, C19, C14, C20, C4, C23, O22, O11, C24, S1, C25, O8, C27, C13


atom x y z
H1 -1.09 -0.26 1.68
C2 0.07 0.80 -1.30
H3 -0.47 1.42 -2.01
H4 -0.33 -1.19 -2.34
H5 1.13 0.93 -1.50
C6 -0.28 1.13 0.16
H7 0.42 1.82 0.62
N8 0.95 -0.54 1.59
O9 1.98 -0.08 1.12
O10 0.88 -1.29 2.55
H11 -1.27 1.58 0.20
H12 -0.79 -2.24 -0.02
C13 -0.30 -0.66 -1.41
C14 -0.35 -0.20 0.89
C15 -0.54 -1.21 -0.22

Bonds of each atom but hydrogen, with their lengths:
C2: H3 1.09, H5 1.09, C6 1.54, C13 1.51
C6: C2 1.54, H7 1.09, H11 1.09, C14 1.52
N8: O9 1.22, O10 1.22, C14 1.52
O9: N8 1.22
O10: N8 1.22
C13: C2 1.51, H4 1.07, C15 1.33
C14: H1 1.08, C6 1.52, N8 1.52, C15 1.51
C15: H12 1.08, C13 1.33, C14 1.51

Double bonds: N8=O9, C13=C15

SMILES: O=[N+]([O-])[C@@H]1C=CCC1

Atoms in the order of the SMILES: O9, N8, O10, C14, C15, C13, C2, C6